# Conformers (computed, gas phase, atoms numbered as in the SMILES, hydrogens last, machine-learned potential, ±0.1 kcal/mol)

## CS/C=C/C(=O)CBr

| conformer | shape | relative energy (kcal/mol) |
| --- | --- | --- |
| 1 | C1-S2-C3-C4 -176°; C3-C4-C5-O6 1°; C4-C5-C7-Br8 61° | 0.00 |
| 2 | C1-S2-C3-C4 -177°; C3-C4-C5-O6 180°; C4-C5-C7-Br8 -74° | 0.81 |
| 3 | C1-S2-C3-C4 -180°; C3-C4-C5-O6 180°; C4-C5-C7-Br8 180° | 2.75 |

## CS/C=C\C(=O)CBr

| conformer | shape | relative energy (kcal/mol) |
| --- | --- | --- |
| 1 | C1-S2-C3-C4 166°; C3-C4-C5-O6 -174°; C4-C5-C7-Br8 78° | 0.00 |
| 2 | C1-S2-C3-C4 180°; C3-C4-C5-O6 -180°; C4-C5-C7-Br8 180° | 0.58 |

## CS/C=C/C(=O)CCCO

| conformer | shape | relative energy (kcal/mol) |
| --- | --- | --- |
| 1 | C1-S2-C3-C4 -179°; C3-C4-C5-O6 2°; C4-C5-C7-C8 -179°; C5-C7-C8-C9 -83°; C7-C8-C9-O10 53°; hydrogen bond O10-H···O6 2.03 Å | 0.00 |
| 2 | C1-S2-C3-C4 -176°; C3-C4-C5-O6 4°; C4-C5-C7-C8 89°; C5-C7-C8-C9 72°; C7-C8-C9-O10 -71°; hydrogen bond O10-H···O6 2.00 Å | 0.95 |
| 3 | C1-S2-C3-C4 179°; C3-C4-C5-O6 -179°; C4-C5-C7-C8 174°; C5-C7-C8-C9 69°; C7-C8-C9-O10 -90°; hydrogen bond O10-H···O6 1.87 Å | 1.42 |
| 4 | C1-S2-C3-C4 177°; C3-C4-C5-O6 -1°; C4-C5-C7-C8 177°; C5-C7-C8-C9 177°; C7-C8-C9-O10 60° | 1.53 |
| 5 | C1-S2-C3-C4 180°; C3-C4-C5-O6 -1°; C4-C5-C7-C8 179°; C5-C7-C8-C9 -178°; C7-C8-C9-O10 60° | 1.57 |

## CS/C=C/C(=O)CCl

| conformer | shape | relative energy (kcal/mol) |
| --- | --- | --- |
| 1 | C1-S2-C3-C4 176°; C3-C4-C5-O6 -2°; C4-C5-C7-Cl8 -49° | 0.00 |
| 2 | C1-S2-C3-C4 177°; C3-C4-C5-O6 -177°; C4-C5-C7-Cl8 68° | 0.94 |
| 3 | C1-S2-C3-C4 180°; C3-C4-C5-O6 180°; C4-C5-C7-Cl8 -180° | 2.39 |

## CS/C=C\C(=O)CCl

| conformer | shape | relative energy (kcal/mol) |
| --- | --- | --- |
| 1 | C1-S2-C3-C4 178°; C3-C4-C5-O6 -180°; C4-C5-C7-Cl8 180° | 0.00 |
| 2 | C1-S2-C3-C4 165°; C3-C4-C5-O6 -173°; C4-C5-C7-Cl8 74° | 0.02 |

## CS/C=C/C(=O)CF

| conformer | shape | relative energy (kcal/mol) |
| --- | --- | --- |
| 1 | C1-S2-C3-C4 -180°; C3-C4-C5-O6 0°; C4-C5-C7-F8 1° | 0.00 |
| 2 | C1-S2-C3-C4 -178°; C3-C4-C5-O6 171°; C4-C5-C7-F8 -32° | 1.78 |
| 3 | C1-S2-C3-C4 -179°; C3-C4-C5-O6 0°; C4-C5-C7-F8 -180° | 1.89 |
| 4 | C1-S2-C3-C4 -180°; C3-C4-C5-O6 -180°; C4-C5-C7-F8 -180° | 3.40 |